Calculated geometry (isolated molecules, Å, at the energy minimum)

34
C11H14N6OS2
O -0.79 -1.89 -3.08
C 0.41 -0.19 0.29
C -0.14 -0.95 1.50
H -5.99 0.18 0.28
C -4.97 0.31 0.59
S -1.68 -1.84 1.21
C -2.80 -0.50 1.09
H -4.43 -1.77 0.43
N -2.03 -1.44 -3.66
H 5.21 0.80 -1.41
N -2.44 -0.51 -2.95
H -0.29 -0.25 2.32
S 0.79 -1.34 -1.08
H 4.28 1.22 0.86
N -4.59 1.56 0.88
N -1.60 -0.23 -1.89
H -0.33 0.52 -0.07
H 2.22 1.04 -1.39
C 2.47 1.33 -0.37
C -0.63 -1.10 -2.03
C -3.32 1.70 1.26
H 3.12 -0.63 1.76
N 2.85 -0.39 0.81
C 4.69 0.01 -0.87
N -2.40 0.74 1.38
H 1.49 1.12 1.57
C 3.74 0.60 0.14
H 2.44 2.41 -0.27
H 5.43 -0.62 -0.38
H 4.14 -0.60 -1.59
H -2.99 2.70 1.50
H 0.57 -1.72 1.81
C -4.11 -0.77 0.68
C 1.69 0.52 0.68
SMILES: C[C@H]1C[C@@H]([C@H](CSc2ccncn2)Sc2nnno2)N1

29
C10H12F3N3O
F 0.98 2.96 -0.76
C -2.35 -0.79 1.66
F 2.89 2.05 -0.30
N -0.98 0.96 2.44
C -1.07 0.31 3.61
C 0.66 -1.53 -1.14
C -1.64 0.40 1.43
H 2.62 -0.58 -0.91
F 1.90 1.61 -2.16
C 1.69 1.82 -0.85
H -2.51 0.87 -0.45
N -1.73 -0.81 3.85
O -0.60 -0.94 -0.82
C -0.43 0.47 -0.76
H -1.43 2.11 0.20
H -2.89 -1.27 0.86
C 0.90 -1.56 -2.64
H 0.92 0.95 0.87
C 0.98 0.68 -0.18
H 0.09 -2.09 -3.13
H 1.84 -2.07 -2.85
C -1.57 1.04 0.08
H -0.55 0.74 4.45
H 1.90 -1.11 0.60
H -0.49 0.90 -1.76
C 1.68 -0.67 -0.37
H 0.62 -2.54 -0.75
H 0.97 -0.55 -3.05
N -2.39 -1.38 2.84
SMILES: C[C@H]1C[C@@H](C(F)(F)F)[C@H](Cc2cnncn2)O1

26
C8H12F3NO2
F -2.26 1.91 2.27
H 0.75 1.61 1.26
C -0.03 1.55 0.50
F -2.50 -0.20 2.60
O 1.21 -0.06 -0.83
H 2.87 -3.22 -0.90
H 1.47 1.91 -0.98
C 0.62 1.24 -0.85
O 0.43 -3.47 -0.32
H -0.53 2.52 0.45
H -0.48 -1.16 -1.27
H 2.77 -1.48 -1.04
H 0.46 -0.93 1.61
C -0.32 -0.90 0.86
C -1.61 0.74 2.25
N 2.34 -2.37 -0.86
F -0.68 0.78 3.21
H 0.19 1.14 -2.95
C -0.31 1.42 -2.03
C 1.03 -2.44 -0.56
H -1.23 0.84 -1.95
C 0.30 -1.10 -0.51
H -1.87 0.45 0.21
H -1.02 -1.71 1.06
H -0.60 2.47 -2.11
C -1.02 0.46 0.89
SMILES: C[C@H]1C[C@H](C(F)(F)F)C[C@H](C(N)=O)O1

26
C8H12F3NO2
H -0.79 0.50 1.49
F 2.70 0.18 2.31
C -0.61 0.95 0.51
H -1.06 -1.62 -2.49
C 2.02 -0.68 1.55
C -1.21 -2.05 -1.49
H -0.82 -3.06 -1.48
H -2.59 1.55 -0.98
H 2.66 0.14 -0.22
C -1.37 2.27 0.49
H -0.70 -1.62 0.54
O -1.05 3.17 1.25
C 1.68 -0.09 0.20
F 2.77 -1.78 1.43
C 0.98 -1.09 -0.72
N -2.38 2.34 -0.39
H 1.00 1.75 -0.63
H 1.25 1.84 1.11
H -2.28 -2.09 -1.30
C -0.52 -1.20 -0.45
H -2.92 3.18 -0.44
F 0.94 -1.04 2.27
O -1.12 0.09 -0.50
H 1.44 -2.08 -0.64
H 1.10 -0.75 -1.75
C 0.88 1.21 0.31
SMILES: C[C@H]1C[C@H](C(F)(F)F)C[C@@H](C(N)=O)O1